Acidities, computed (gas phase, 298.15 K, machine-learned potential, ±0.02 eV)

NC(S)C(=O)NCCO:

ion formed: atom; deprotonation enthalpy (eV)
- NC([S-])C(=O)NCCO: S; 14.496
- NC(S)C(=O)[N-]CCO: N; 14.872
- N[C-](S)C(=O)NCCO: C; 15.405
- NC(S)C(=O)NCC[O-]: O; 15.635

CS(=O)(=O)c1nccc(O)n1:

- CS(=O)(=O)c1nccc([O-])n1: O; 13.993
- [CH2-]S(=O)(=O)c1nccc(O)n1: C; 15.755

CC(=O)Oc1ccnc(CO)c1:

- [CH2-]C(=O)Oc1ccnc(CO)c1: C; 15.246
- CC(=O)Oc1ccnc(C[O-])c1: O; 15.861

O=C(O)CNS(=O)(=O)CC(=O)O:

- O=C([O-])CNS(=O)(=O)CC(=O)O: O; 13.631
- O=C([O-])CS(=O)(=O)NCC(=O)O: O; 13.676
- O=C(O)[CH-]S(=O)(=O)NCC(=O)O: C; 14.239
- O=C(O)C[N-]S(=O)(=O)CC(=O)O: N; 14.255
- O=C(O)[CH-]NS(=O)(=O)CC(=O)O: C; 14.993

CS(=O)(=O)C1CCC(C(N)=O)CC1:

- CS(=O)(=O)C1CCC(C([NH-])=O)CC1: N; 15.162
- [CH2-]S(=O)(=O)C1CCC(C(N)=O)CC1: C; 15.573
- CS(=O)(=O)C1CC[C-](C(N)=O)CC1: C; 15.838
- CS(=O)(=O)[C-]1CCC(C(N)=O)CC1: C; 15.872